# Isomers, computed (gas phase, 298.15 K)

## C17H26N2O3 (±1.3 kJ/mol)

isomer: ΔH relative to the lowest isomer listed (kJ/mol)
C[C@@H]([C@H](C)c1cccnn1)[C@@H](O)CC1(C(=O)O)CCCCC1: 8.2
C[C@H]([C@H](C)c1cccnn1)[C@@H](O)CC1(C(=O)O)CCCCC1: 4.1
C[C@@H]([C@@H](O)CC1(C(=O)O)CCCCC1)[C@@H](C)c1cccnn1: 3.6
C[C@@H]([C@H](O)CC1(C(=O)O)CCCCC1)[C@H](C)c1cccnn1: 0.0

## C8H8FNO (±2 kJ/mol)

F[N@@]1C[C@@H]1Oc1ccccc1: 37.5
F[C@@H]1C[N@@]1Oc1ccccc1: 0.0

## C7H13ClSi (±1.7 kJ/mol)

C#C[C@@H](Cl)C[Si](C)(C)C: 71.3
[SiH3][C@@H]1CCC=C[C@H]1CCl: 62.0
C[Si](C)(C)C=C=CCCl: 41.2
C[Si](C)(C)/C=C/C=C\Cl: 0.0

## C13H16N4O5S (±4 kJ/mol)

CS/C(=N/O)c1cc(O[C@@H]2CCNC2)c(C(N)=O)cc1[N+](=O)[O-]: 308.7
CCOc1nnc(Oc2cccnc2)c(COCS(C)(=O)=O)n1: 155.6
COc1c(OCN(C)c2nnsn2)cccc1O[C@@H](C)C(=O)O: 60.7
COC(=O)O[C@@H](c1ccccc1)n1cc(S(C)(=O)=O)c(NN)n1: 42.2
COC(=O)[C@@H]1CCC[C@@H](S(=O)(=O)Nc2ncc3oncc3n2)C1: 0.0

## C12H18ClF3NO2PS2 (±1.3 kJ/mol)

C[P@@](CC=O)C[C@@H](Cl)O[C@@]1(S[C@@H]2CCCN2)S[C@H]1C(F)(F)F: 11.0
C[P@@](CC=O)C[C@@H](Cl)O[C@]1(S[C@@H]2CCCN2)S[C@H]1C(F)(F)F: 6.1
C[P@@](CC=O)C[C@@H](Cl)O[C@]1(S[C@@H]2CCCN2)S[C@@H]1C(F)(F)F: 3.9
C[P@@](CC=O)C[C@@H](Cl)O[C@@]1(S[C@H]2CCCN2)S[C@H]1C(F)(F)F: 0.0

## C8H7BrO3 (±2 kJ/mol)

O=C(/C=C\[C@@H](O)Br)c1ccco1: 154.6
O=C(Br)/C=C/[C@@H](O)c1ccco1: 154.5
O=C(/C=C(\O)Br)Cc1ccco1: 118.9
O=C(/C=C/c1ccco1)OCBr: 117.8
O=C(Br)CCC(=O)c1ccco1: 78.6
O=C(OCO)c1cccc(Br)c1: 0.0